Bond dissociation enthalpy by substituent (calculated, isolated molecules, 298.15 K, ±0.5 kcal/mol):

substituent,molecule,product,bond dissociation enthalpy (kcal/mol)
trifluoromethyl,O=CN1CC(C(F)(F)F)CC1=O,O=CN1CC(C(F)(F)F)[CH]C1=O + [H],95.8
nitro,O=CN1CC([N+](=O)[O-])CC1=O,O=CN1CC([N+](=O)[O-])[CH]C1=O + [H],96.6
cyclopropyl,O=CN1CC(C2CC2)CC1=O,O=CN1CC(C2CC2)[CH]C1=O + [H],94.7
mercapto,O=CN1CC(S)CC1=O,O=CN1CC(S)[CH]C1=O + [H],94.3
hydroxy,O=CN1CC(O)CC1=O,O=CN1CC(O)[CH]C1=O + [H],96.9
formyl,O=CC1CC(=O)N(C=O)C1,O=CC1[CH]C(=O)N(C=O)C1 + [H],95.0
tert-butyl,CC(C)(C)C1CC(=O)N(C=O)C1,CC(C)(C)C1[CH]C(=O)N(C=O)C1 + [H],93.6
vinyl,C=CC1CC(=O)N(C=O)C1,C=CC1[CH]C(=O)N(C=O)C1 + [H],94.4

substituent,molecule,product,bond dissociation enthalpy (kcal/mol)
H,C=CCOC(=O)CN,C=CC[O] + NC[C]=O,99.5
chloro,C=CCOC(=O)C(N)Cl,C=CC[O] + NC(Cl)[C]=O,101.7
fluoro,C=CCOC(=O)C(N)F,C=CC[O] + NC(F)[C]=O,100.6
formyl,C=CCOC(=O)C(N)C=O,C=CC[O] + NC([C]=O)C=O,100.7
aminomethyl,C=CCOC(=O)C(N)CN,C=CC[O] + NCC(N)[C]=O,99.1
hydroxymethyl,C=CCOC(=O)C(N)CO,C=CC[O] + NC([C]=O)CO,100.4
methylthio,C=CCOC(=O)C(N)SC,C=CC[O] + CSC(N)[C]=O,100.8
amino,C=CCOC(=O)C(N)N,C=CC[O] + NC(N)[C]=O,99.3

substituent,molecule,product,bond dissociation enthalpy (kcal/mol)
4-cyanophenyl,N#Cc1ccc(C(O)CC(=O)CCN)cc1,N#Cc1ccc(C(O)C[C]=O)cc1 + [CH2]CN,87.4
trifluoromethoxy,NCCC(=O)CC(O)OC(F)(F)F,[CH2]CN + O=[C]CC(O)OC(F)(F)F,87.5
H,NCCC(=O)CCO,[CH2]CN + O=[C]CCO,86.7
cyclobutyl,NCCC(=O)CC(O)C1CCC1,[CH2]CN + O=[C]CC(O)C1CCC1,86.6
methylthio,CSC(O)CC(=O)CCN,CSC(O)C[C]=O + [CH2]CN,87.3
benzyl,NCCC(=O)CC(O)Cc1ccccc1,[CH2]CN + O=[C]CC(O)Cc1ccccc1,86.3